# Enthalpies of isomers, computed (gas phase, 298.15 K)

## C13H15ClN2O (±1.1 kJ/mol)

isomer	enthalpy above the lowest of these (kJ/mol)
C=C[C@H](N/C=C/NC(C)=O)c1ccc(Cl)cc1	12.5
C=C[C@H](N/C=C\NC(C)=O)c1ccc(Cl)cc1	0.0

## C12H13NO5 (±1.2 kJ/mol)

isomer	enthalpy above the lowest of these (kJ/mol)
COc1ccc(/C=N\OC(=O)CCC(=O)O)cc1	6.7
COc1ccc(/C=N/OC(=O)CCC(=O)O)cc1	0.0

## C12H16N4O3S (±1.3 kJ/mol)

isomer	enthalpy above the lowest of these (kJ/mol)
CS[C@]1(C)C[C@H](C(C)=O)[C@@H](NC(=O)c2cnnnc2)O1	13.9
CS[C@]1(C)C[C@@H](C(C)=O)[C@H](NC(=O)c2cnnnc2)O1	13.7
CS[C@]1(C)C[C@@H](C(C)=O)[C@@H](NC(=O)c2cnnnc2)O1	5.7
CS[C@]1(C)C[C@H](C(C)=O)[C@H](NC(=O)c2cnnnc2)O1	0.0

## C10H13NO (±2 kJ/mol)

isomer	enthalpy above the lowest of these (kJ/mol)
C=CC[C@@H]1C=C[C@H](C(N)=O)C=C1	3.3
C=Cc1cccc(NCCO)c1	0.0

## C13H17N3O (±1.1 kJ/mol)

isomer	enthalpy above the lowest of these (kJ/mol)
Nc1ncccc1C(=O)N[C@H]1CC[C@H]2CC[C@@H]21	86.1
Nc1ncccc1C(=O)N[C@H]1CC[C@@H]2CC[C@H]21	86.1
Nc1ncccc1C(=O)N[C@H]1CC[C@H]2CC[C@H]21	0.4
Nc1ncccc1C(=O)N[C@H]1CC[C@@H]2CC[C@@H]21	0.0

## C10H14N2O (±2 kJ/mol)

isomer	enthalpy above the lowest of these (kJ/mol)
CC(C)(C)O/N=C/c1ccccn1	154.9
CN[C@H]1COCCc2ccncc21	91.8
CCc1cc(C=O)cnc1N(C)C	58.0
CCO[C@H]1CNc2cnccc2C1	48.6
CO[C@H]1CCCc2nc(N)ccc21	0.0

## C14H16 (±1 kJ/mol)

isomer	enthalpy above the lowest of these (kJ/mol)
C=C(C)/C=C\C=C/Cc1ccccc1	24.2
C=C(C)/C=C\C=C\Cc1ccccc1	14.8
C=C(C)/C=C/C=C\Cc1ccccc1	4.6
C=C(C)/C=C/C=C/Cc1ccccc1	0.0

## C5H11NO3S2 (±2 kJ/mol)

isomer	enthalpy above the lowest of these (kJ/mol)
C/N=C(\CS(C)(=O)=O)[S@](C)=O	177.1
CO/C(CS)=N/CS(C)(=O)=O	106.1
CS(=O)(=O)CC(=S)OCCN	94.3
CS(=O)(=O)CCC(=O)NCS	0.0